Reaction thermochemistry (calculated, isolated molecules, 298.15 K, ±0.6 kcal/mol)

| reaction | type | heat of reaction (kcal/mol) |
| --- | --- | --- |
| CN(C)CC(C)(C)C#N + C (methane) = CC#N (acetonitrile) + CC(C)CN(C)C | exchange of groups with methane | 2.6 |